Bond dissociation enthalpies, computed (isolated molecules, 298.15 K, ±2 kJ/mol):

**C#CC1CC(=O)N(C(C)=O)C1**

{"bond": "C-C", "radicals_formed": "[C]#C + CC(=O)N1C[CH]CC1=O", "bond_dissociation_enthalpy_kj_per_mol": 510.2}
{"bond": "C-N", "radicals_formed": "C#CC1C[N]C(=O)C1 + acetyl radical (C[C]=O)", "bond_dissociation_enthalpy_kj_per_mol": 416.0}
{"bond": "C-C", "radicals_formed": "C#CC1CC(=O)N([C]=O)C1 + methyl radical ([CH3])", "bond_dissociation_enthalpy_kj_per_mol": 382.2}
{"bond": "C-H", "radicals_formed": "[C]#CC1CC(=O)N(C(C)=O)C1 + hydrogen atom ([H])", "bond_dissociation_enthalpy_kj_per_mol": 559.7}
{"bond": "C-H", "radicals_formed": "C#C[C]1CC(=O)N(C(C)=O)C1 + hydrogen atom ([H])", "bond_dissociation_enthalpy_kj_per_mol": 361.9}
{"bond": "C-H", "radicals_formed": "C#CC1[CH]C(=O)N(C(C)=O)C1 + hydrogen atom ([H])", "bond_dissociation_enthalpy_kj_per_mol": 402.2}
{"bond": "C-H", "radicals_formed": "C#CC1CC(=O)N(C([CH2])=O)C1 + hydrogen atom ([H])", "bond_dissociation_enthalpy_kj_per_mol": 409.1}
{"bond": "C-H", "radicals_formed": "C#CC1[CH]N(C(C)=O)C(=O)C1 + hydrogen atom ([H])", "bond_dissociation_enthalpy_kj_per_mol": 403.5}

**C#CC1CC(=O)N(C(C)C)C1**

{"bond": "C-C", "radicals_formed": "[C]#C + CC(C)N1C[CH]CC1=O", "bond_dissociation_enthalpy_kj_per_mol": 512.1}
{"bond": "C-N", "radicals_formed": "C#CC1C[N]C(=O)C1 + isopropyl radical (C[CH]C)", "bond_dissociation_enthalpy_kj_per_mol": 395.2}
{"bond": "C-C", "radicals_formed": "C#CC1CC(=O)N([CH]C)C1 + methyl radical ([CH3])", "bond_dissociation_enthalpy_kj_per_mol": 348.0}
{"bond": "C-H", "radicals_formed": "[C]#CC1CC(=O)N(C(C)C)C1 + hydrogen atom ([H])", "bond_dissociation_enthalpy_kj_per_mol": 558.4}
{"bond": "C-H", "radicals_formed": "C#C[C]1CC(=O)N(C(C)C)C1 + hydrogen atom ([H])", "bond_dissociation_enthalpy_kj_per_mol": 361.4}
{"bond": "C-H", "radicals_formed": "C#CC1[CH]C(=O)N(C(C)C)C1 + hydrogen atom ([H])", "bond_dissociation_enthalpy_kj_per_mol": 404.8}
{"bond": "C-H", "radicals_formed": "C#CC1CC(=O)N([C](C)C)C1 + hydrogen atom ([H])", "bond_dissociation_enthalpy_kj_per_mol": 397.3}
{"bond": "C-H", "radicals_formed": "C#CC1CC(=O)N(C([CH2])C)C1 + hydrogen atom ([H])", "bond_dissociation_enthalpy_kj_per_mol": 427.6}
{"bond": "C-H", "radicals_formed": "C#CC1[CH]N(C(C)C)C(=O)C1 + hydrogen atom ([H])", "bond_dissociation_enthalpy_kj_per_mol": 389.9}

**C#CC1CC(=O)N(C2CC2)C1**

{"bond": "C-C", "radicals_formed": "[C]#C + O=C1C[CH]CN1C1CC1", "bond_dissociation_enthalpy_kj_per_mol": 513.0}
{"bond": "C-N", "radicals_formed": "C#CC1C[N]C(=O)C1 + [CH]1CC1", "bond_dissociation_enthalpy_kj_per_mol": 431.2}
{"bond": "C-H", "radicals_formed": "[C]#CC1CC(=O)N(C2CC2)C1 + hydrogen atom ([H])", "bond_dissociation_enthalpy_kj_per_mol": 558.5}
{"bond": "C-H", "radicals_formed": "C#C[C]1CC(=O)N(C2CC2)C1 + hydrogen atom ([H])", "bond_dissociation_enthalpy_kj_per_mol": 362.4}
{"bond": "C-H", "radicals_formed": "C#CC1[CH]C(=O)N(C2CC2)C1 + hydrogen atom ([H])", "bond_dissociation_enthalpy_kj_per_mol": 404.6}
{"bond": "C-H", "radicals_formed": "C#CC1CC(=O)N([C]2CC2)C1 + hydrogen atom ([H])", "bond_dissociation_enthalpy_kj_per_mol": 424.8}
{"bond": "C-H", "radicals_formed": "C#CC1CC(=O)N(C2[CH]C2)C1 + hydrogen atom ([H])", "bond_dissociation_enthalpy_kj_per_mol": 458.1}
{"bond": "C-H", "radicals_formed": "C#CC1[CH]N(C2CC2)C(=O)C1 + hydrogen atom ([H])", "bond_dissociation_enthalpy_kj_per_mol": 392.8}

**C#CC1CC(=O)N(CC)C1**

{"bond": "C-C", "radicals_formed": "[C]#C + CCN1C[CH]CC1=O", "bond_dissociation_enthalpy_kj_per_mol": 512.0}
{"bond": "C-N", "radicals_formed": "C#CC1C[N]C(=O)C1 + ethyl radical ([CH2]C)", "bond_dissociation_enthalpy_kj_per_mol": 396.3}
{"bond": "C-C", "radicals_formed": "C#CC1CC(=O)N([CH2])C1 + methyl radical ([CH3])", "bond_dissociation_enthalpy_kj_per_mol": 347.1}
{"bond": "C-H", "radicals_formed": "[C]#CC1CC(=O)N(CC)C1 + hydrogen atom ([H])", "bond_dissociation_enthalpy_kj_per_mol": 558.4}
{"bond": "C-H", "radicals_formed": "C#C[C]1CC(=O)N(CC)C1 + hydrogen atom ([H])", "bond_dissociation_enthalpy_kj_per_mol": 361.5}
{"bond": "C-H", "radicals_formed": "C#CC1[CH]C(=O)N(CC)C1 + hydrogen atom ([H])", "bond_dissociation_enthalpy_kj_per_mol": 406.0}
{"bond": "C-H", "radicals_formed": "C#CC1CC(=O)N([CH]C)C1 + hydrogen atom ([H])", "bond_dissociation_enthalpy_kj_per_mol": 388.6}
{"bond": "C-H", "radicals_formed": "C#CC1CC(=O)N(C[CH2])C1 + hydrogen atom ([H])", "bond_dissociation_enthalpy_kj_per_mol": 426.8}
{"bond": "C-H", "radicals_formed": "C#CC1[CH]N(CC)C(=O)C1 + hydrogen atom ([H])", "bond_dissociation_enthalpy_kj_per_mol": 390.2}

**C#CC1CC(=O)N(Cl)C1**

{"bond": "C-C", "radicals_formed": "[C]#C + O=C1C[CH]CN1Cl", "bond_dissociation_enthalpy_kj_per_mol": 513.0}
{"bond": "Cl-N", "radicals_formed": "C#CC1C[N]C(=O)C1 + chlorine atom ([Cl])", "bond_dissociation_enthalpy_kj_per_mol": 265.7}
{"bond": "C-H", "radicals_formed": "[C]#CC1CC(=O)N(Cl)C1 + hydrogen atom ([H])", "bond_dissociation_enthalpy_kj_per_mol": 559.8}
{"bond": "C-H", "radicals_formed": "C#C[C]1CC(=O)N(Cl)C1 + hydrogen atom ([H])", "bond_dissociation_enthalpy_kj_per_mol": 364.6}
{"bond": "C-H", "radicals_formed": "C#CC1[CH]C(=O)N(Cl)C1 + hydrogen atom ([H])", "bond_dissociation_enthalpy_kj_per_mol": 404.5}
{"bond": "C-H", "radicals_formed": "C#CC1[CH]N(Cl)C(=O)C1 + hydrogen atom ([H])", "bond_dissociation_enthalpy_kj_per_mol": 401.1}

**C#CC1CC(=O)N(F)C1**

{"bond": "C-C", "radicals_formed": "[C]#C + O=C1C[CH]CN1F", "bond_dissociation_enthalpy_kj_per_mol": 513.6}
{"bond": "F-N", "radicals_formed": "C#CC1C[N]C(=O)C1 + fluorine atom ([F])", "bond_dissociation_enthalpy_kj_per_mol": 291.9}
{"bond": "C-H", "radicals_formed": "[C]#CC1CC(=O)N(F)C1 + hydrogen atom ([H])", "bond_dissociation_enthalpy_kj_per_mol": 560.1}
{"bond": "C-H", "radicals_formed": "C#C[C]1CC(=O)N(F)C1 + hydrogen atom ([H])", "bond_dissociation_enthalpy_kj_per_mol": 365.7}
{"bond": "C-H", "radicals_formed": "C#CC1[CH]C(=O)N(F)C1 + hydrogen atom ([H])", "bond_dissociation_enthalpy_kj_per_mol": 402.5}
{"bond": "C-H", "radicals_formed": "C#CC1[CH]N(F)C(=O)C1 + hydrogen atom ([H])", "bond_dissociation_enthalpy_kj_per_mol": 406.3}